Enthalpies of isomers of C9H13N, calculated (isolated molecules, 298.15 K, from a machine-learned potential, ±0.5 kcal/mol):

isomer: relative enthalpy (kcal/mol)
C#CC[C@@H](CN)CC#CC: 0.0
C#CCC[C@@H](CN)CC#C: 4.3